## Calculated geometry and vibrations of C[S@@](=O)[C@H](C=O)/C=C\c1ccco1, C9H10O3S (isolated molecules, Å, at the energy minimum)

Harmonic vibrations (cm^-1): 34, 51, 52, 76, 119, 142, 188, 224, 234, 248, 276, 291, 368, 386, 466, 538, 604, 630, 674, 698, 729, 750, 753, 805, 834, 887, 899, 918, 942, 943, 951, 993, 1027, 1039, 1093, 1105, 1109, 1169, 1184, 1241, 1244, 1298, 1316, 1330, 1407, 1428, 1433, 1454, 1467, 1532, 1602, 1699, 1766, 3002, 3050, 3106, 3159, 3163, 3173, 3192, 3259, 3270, 3292
Zero-point energy: 456.4 kJ/mol
Entropy at 298.15 K (vibrations below 60 cm^-1 counted as 60): 482.0 J/(mol K)
Rotational constants (GHz): 1.185, 0.450, 0.381

23
C9H10O3S
H -2.20 -2.88 -1.03
H -3.21 1.23 -0.15
C -2.78 0.25 -0.30
C 1.05 1.37 -1.55
H 0.34 -2.70 -0.13
H 2.11 1.70 2.64
O 2.59 -0.24 2.93
C 1.26 -0.99 0.61
O 2.32 2.80 0.25
C 0.20 -1.65 0.10
C -1.13 -1.18 -0.19
S 2.29 1.41 -0.26
C -2.19 -1.84 -0.73
O -1.48 0.11 0.08
H -4.26 -1.07 -1.17
H 0.85 0.34 -1.84
H 0.15 1.86 -1.18
C 1.33 0.44 1.00
C 2.07 0.66 2.30
H 1.47 1.92 -2.39
H 2.17 -1.56 0.77
C -3.27 -0.91 -0.80
H 0.36 0.94 1.05